## Electron affinities of radicals (calculated, gas phase, 298.15 K, machine-learned potential, ±1.9 kJ/mol)

radical	anion	electron affinity (kJ/mol)
N#C[CH]CCC=O	N#C[CH-]CCC=O	161
N#CCC[CH]C=O	N#CCC[CH-]C=O	225
N#C[CH]CCCCO	N#C[CH-]CCCCO	147
N#CCCCCC[O]	N#CCCCCC[O-]	228